Computed bond lengths and angles (gas phase, atoms numbered as in the SMILES, hydrogens last)

CO[C@@H]1C=C[C@H](Cl)C=C1:

bond: length (Å)
C1-O2: 1.418
O2-C3: 1.426
C3-C4: 1.499
C4=C5: 1.332
C5-C6: 1.490
C6-Cl7: 1.819
C6-C8: 1.490
C8=C9: 1.332
C9-C3: 1.499
C1-H10: 1.092
C1-H11: 1.086
C1-H12: 1.092
C3-H13: 1.093
C4-H14: 1.083
C5-H15: 1.082
C6-H16: 1.089
C8-H17: 1.082
C9-H18: 1.083

angle: value (degrees)
C1-O2-C3: 113.7
O2-C3-C4: 111.4
O2-C3-C9: 111.4
C4-C3-C9: 112.7
C3-C4-C5: 123.8
C4-C5-C6: 122.7
C5-C6-Cl7: 108.4
C5-C6-C8: 114.3
Cl7-C6-C8: 108.5
C6-C8-C9: 122.6
C8-C9-C3: 123.8

CO[C@@H]1C=C[C@H](SC)C=C1:

bond: length (Å)
C1-O2: 1.413
O2-C3: 1.427
C3-C4: 1.500
C4=C5: 1.334
C5-C6: 1.495
C6-S7: 1.829
S7-C8: 1.799
C6-C9: 1.495
C9=C10: 1.334
C10-C3: 1.500
C1-H11: 1.093
C1-H12: 1.093
C1-H13: 1.086
C3-H14: 1.093
C4-H15: 1.083
C5-H16: 1.083
C6-H17: 1.094
C8-H18: 1.087
C8-H19: 1.088
C8-H20: 1.088
C9-H21: 1.083
C10-H22: 1.083

angle: value (degrees)
C1-O2-C3: 113.9
O2-C3-C4: 112.0
O2-C3-C10: 112.0
C4-C3-C10: 112.4
C3-C4-C5: 123.7
C4-C5-C6: 123.3
C5-C6-S7: 111.1
C5-C6-C9: 113.2
S7-C6-C9: 111.1
C6-S7-C8: 100.3
C6-C9-C10: 123.3
C9-C10-C3: 123.7

CO[C@@H]1C=C[C@@H](SC)C=C1:

bond: length (Å)
C1-O2: 1.415
O2-C3: 1.427
C3-C4: 1.500
C4=C5: 1.334
C5-C6: 1.492
C6-S7: 1.835
S7-C8: 1.799
C6-C9: 1.492
C9=C10: 1.334
C10-C3: 1.500
C1-H11: 1.092
C1-H12: 1.086
C1-H13: 1.092
C3-H14: 1.094
C4-H15: 1.083
C5-H16: 1.083
C6-H17: 1.093
C8-H18: 1.088
C8-H19: 1.087
C8-H20: 1.088
C9-H21: 1.083
C10-H22: 1.083

angle: value (degrees)
C1-O2-C3: 113.8
O2-C3-C4: 111.6
O2-C3-C10: 111.6
C4-C3-C10: 112.5
C3-C4-C5: 123.6
C4-C5-C6: 123.0
C5-C6-S7: 110.4
C5-C6-C9: 113.3
S7-C6-C9: 110.4
C6-S7-C8: 100.0
C6-C9-C10: 123.0
C9-C10-C3: 123.6